## Reaction thermochemistry (calculated, isolated molecules, 298.15 K, from a machine-learned potential, ±4 kJ/mol)

reaction: type, reaction enthalpy (kJ/mol)
- C#CCC=Cc1cccc(C(C)(C)C)c1 + nitric acid (O[N+](=O)[O-]) → C#CCC=Cc1cccc(C(C)(C)C)c1[N+](=O)[O-] + water (O): nitration of the aromatic ring with nitric acid, -93
- C#CCC=Cc1cccc(C(C)(C)C)c1 + hydrogen bromide (Br) → C#CCCC(Br)c1cccc(C(C)(C)C)c1: addition of hydrogen bromide to the C=C bond, -68
- C#CCC=Cc1cccc(C(F)(F)F)c1 + nitric acid (O[N+](=O)[O-]) → C#CCC=Cc1ccc([N+](=O)[O-])c(C(F)(F)F)c1 + water (O): nitration of the aromatic ring with nitric acid, -93
- C#CCC=Cc1cccc(C(F)(F)F)c1 + water (O) → C#CCCC(O)c1cccc(C(F)(F)F)c1: addition of water to the C=C bond, -37
- C#CCC=Cc1cccc(C)c1 + hydrogen ([H][H]) → C=CCC=Cc1cccc(C)c1: hydrogenation of the C#C bond to C=C, -169
- C#CCC=Cc1cccc(C)c1 + chlorine (ClCl) → C#CCC=Cc1cccc(CCl)c1 + hydrogen chloride (Cl): chlorination of a saturated carbon, -114